Conformers, calculated (gas phase, atoms numbered as in the SMILES, hydrogens last, ±0.4 kJ/mol)

C=C/C(O)=C/C(=O)COC

conformer	shape	ΔE (kJ/mol)
1	C1-C2-C3-O4 0°; C2-C3-O4-H14 -180°; C3-C5-C6-O7 0°; C5-C6-C8-O9 0°; C6-C8-O9-C10 180°; hydrogen bond O4-H···O7 1.65 Å	0.0
2	C1-C2-C3-O4 0°; C2-C3-O4-H14 -179°; C3-C5-C6-O7 0°; C5-C6-C8-O9 -22°; C6-C8-O9-C10 -76°; hydrogen bond O4-H···O7 1.66 Å	0.4
3	C1-C2-C3-O4 0°; C2-C3-O4-H14 -180°; C3-C5-C6-O7 0°; C5-C6-C8-O9 177°; C6-C8-O9-C10 76°; hydrogen bond O4-H···O7 1.67 Å	6.0
4	C1-C2-C3-O4 -168°; C2-C3-O4-H14 180°; C3-C5-C6-O7 0°; C5-C6-C8-O9 -1°; C6-C8-O9-C10 179°; hydrogen bond O4-H···O7 1.63 Å	8.7
5	C1-C2-C3-O4 0°; C2-C3-O4-H14 180°; C3-C5-C6-O7 0°; C5-C6-C8-O9 -180°; C6-C8-O9-C10 -180°; hydrogen bond O4-H···O7 1.67 Å	12.0

C=C/C(O)=C\C(=O)COC

conformer	shape	ΔE (kJ/mol)
1	C1-C2-C3-O4 0°; C2-C3-O4-H14 -180°; C3-C5-C6-O7 1°; C5-C6-C8-O9 -2°; C6-C8-O9-C10 180°	0.0
2	C1-C2-C3-O4 0°; C2-C3-O4-H14 179°; C3-C5-C6-O7 -4°; C5-C6-C8-O9 -30°; C6-C8-O9-C10 -72°	0.2
3	C1-C2-C3-O4 13°; C2-C3-O4-H14 11°; C3-C5-C6-O7 7°; C5-C6-C8-O9 28°; C6-C8-O9-C10 73°	6.1
4	C1-C2-C3-O4 -11°; C2-C3-O4-H14 -11°; C3-C5-C6-O7 2°; C5-C6-C8-O9 27°; C6-C8-O9-C10 73°	6.1
5	C1-C2-C3-O4 14°; C2-C3-O4-H14 12°; C3-C5-C6-O7 5°; C5-C6-C8-O9 3°; C6-C8-O9-C10 179°	6.7

CC(=O)[C@@H]1CC[C@@H]2CCC[C@@H](C(=O)O)N[C@H]2C1

conformer	shape	ΔE (kJ/mol)
1	C1-C2-C4-C5 -50°; C10-C11-C12-O13 129°; C11-C12-O14-H34 -179°; C2 on C4 axial; C8 on C7 equatorial; N15 on C16 equatorial; hydrogen bond N15-H···O13 2.18 Å	0.0
2	C1-C2-C4-C5 -51°; C10-C11-C12-O13 -69°; C11-C12-O14-H34 2°; C2 on C4 axial; C8 on C7 equatorial; N15 on C16 equatorial; hydrogen bond O14-H···N15 1.87 Å	0.0
3	C1-C2-C4-C5 -54°; C10-C11-C12-O13 -30°; C11-C12-O14-H34 -4°; C2 on C4 axial; C8 on C7 equatorial; N15 on C16 equatorial; hydrogen bond O14-H···N15 1.93 Å	6.4
4	C1-C2-C4-C5 -51°; C10-C11-C12-O13 -4°; C11-C12-O14-H34 -179°; C2 on C4 axial; C8 on C7 equatorial; N15 on C16 equatorial	7.2
5	C1-C2-C4-C5 -49°; C10-C11-C12-O13 -25°; C11-C12-O14-H34 178°; C2 on C4 axial; C8 on C7 equatorial; N15 on C16 equatorial	8.2

CC(=O)[C@@H]1CC[C@H]2CCC[C@@H](C(=O)O)N[C@@H]2C1

conformer	shape	ΔE (kJ/mol)
1	C1-C2-C4-C5 83°; C10-C11-C12-O13 128°; C11-C12-O14-H34 -179°; C2 on C4 equatorial; C8 on C7 equatorial; N15 on C16 equatorial	0.0
2	C1-C2-C4-C5 -179°; C10-C11-C12-O13 -85°; C11-C12-O14-H34 -178°; C2 on C4 equatorial; C8 on C7 equatorial; N15 on C16 equatorial	8.0
3	C1-C2-C4-C5 -155°; C10-C11-C12-O13 78°; C11-C12-O14-H34 177°; C2 on C4 equatorial; C8 on C7 equatorial; N15 on C16 equatorial	8.6
4	C1-C2-C4-C5 46°; C10-C11-C12-O13 106°; C11-C12-O14-H34 177°; C2 on C4 equatorial; C8 on C7 equatorial; N15 on C16 equatorial	10.1
5	C1-C2-C4-C5 -176°; C10-C11-C12-O13 -67°; C11-C12-O14-H34 3°; C2 on C4 equatorial; C8 on C7 equatorial; N15 on C16 equatorial; hydrogen bond O14-H···N15 1.87 Å	10.2

O=C(CF)SCC1CCC1

conformer	shape	ΔE (kJ/mol)
1	O1-C2-C3-F4 179°; O1-C2-S5-C6 1°; C2-S5-C6-C7 81°; S5-C6-C7-C8 170°	0.0
2	O1-C2-C3-F4 -178°; O1-C2-S5-C6 0°; C2-S5-C6-C7 -93°; S5-C6-C7-C8 -56°	2.2
3	O1-C2-C3-F4 179°; O1-C2-S5-C6 1°; C2-S5-C6-C7 174°; S5-C6-C7-C8 67°	3.6

C=CO[C@@H](/C=C\c1ccc(C)cc1)c1ccco1

conformer	shape	ΔE (kJ/mol)
1	C1-C2-O3-C4 -2°; C2-O3-C4-C5 78°; O3-C4-C5-C6 -137°; C5-C6-C7-C8 141°; O3-C4-C14-C15 -116°	0.0
2	C1-C2-O3-C4 -1°; C2-O3-C4-C5 78°; O3-C4-C5-C6 -130°; C5-C6-C7-C8 138°; O3-C4-C14-C15 -6°	1.2
3	C1-C2-O3-C4 -1°; C2-O3-C4-C5 78°; O3-C4-C5-C6 -132°; C5-C6-C7-C8 138°; O3-C4-C14-C15 109°	1.9
4	C1-C2-O3-C4 -1°; C2-O3-C4-C5 162°; O3-C4-C5-C6 -100°; C5-C6-C7-C8 39°; O3-C4-C14-C15 122°	4.7
5	C1-C2-O3-C4 -1°; C2-O3-C4-C5 162°; O3-C4-C5-C6 -132°; C5-C6-C7-C8 -93°; O3-C4-C14-C15 123°	12.5